**Effects of one substituent, calculated (gas phase, 298.15 K, ±2 kJ/mol)**

**Addition of methanol to the carbonyl group with CO**

substituent: molecule | product | reaction enthalpy (kJ/mol)
ethyl: CCC(=O)C(=O)SC | CCC(O)(OC)C(=O)SC | -50
carboxy: CSC(=O)C(=O)C(=O)O | COC(O)(C(=O)O)C(=O)SC | -73
fluoromethyl: CSC(=O)C(=O)CF | COC(O)(CF)C(=O)SC | -58
H: CSC(=O)C=O | COC(O)C(=O)SC | -72
cyano: CSC(=O)C(=O)C#N | COC(O)(C#N)C(=O)SC | -64
benzyl: CSC(=O)C(=O)Cc1ccccc1 | COC(O)(Cc1ccccc1)C(=O)SC | -56
trifluoromethyl: CSC(=O)C(=O)C(F)(F)F | COC(O)(C(=O)SC)C(F)(F)F | -78

**Bond dissociation enthalpy**

substituent: molecule | product | bond dissociation enthalpy (kJ/mol)
carboxy: CC(=O)OC(CC#N)C(=O)O | CC(=O)O[CH]C(=O)O + [CH2]C#N | 310
dimethylamino: CC(=O)OC(CC#N)N(C)C | CC(=O)O[CH]N(C)C + [CH2]C#N | 331
methylsulfonyl: CC(=O)OC(CC#N)S(C)(=O)=O | CC(=O)O[CH]S(C)(=O)=O + [CH2]C#N | 347
2-furyl: CC(=O)OC(CC#N)c1ccco1 | CC(=O)O[CH]c1ccco1 + [CH2]C#N | 292
H: CC(=O)OCCC#N | [CH2]OC(C)=O + [CH2]C#N | 344
methyl: CC(=O)OC(C)CC#N | C[CH]OC(C)=O + [CH2]C#N | 345
benzyl: CC(=O)OC(CC#N)Cc1ccccc1 | CC(=O)O[CH]Cc1ccccc1 + [CH2]C#N | 352
cyclopropyl: CC(=O)OC(CC#N)C1CC1 | CC(=O)O[CH]C1CC1 + [CH2]C#N | 340

substituent: molecule | product | bond dissociation enthalpy (kJ/mol)
aminomethyl: CN(C)c1cccc(CN)n1 | CN(C)c1[c]ccc(CN)n1 + [H] | 466
phenyl: CN(C)c1cccc(-c2ccccc2)n1 | CN(C)c1[c]ccc(-c2ccccc2)n1 + [H] | 467
vinyl: C=Cc1cccc(N(C)C)n1 | C=Cc1cc[c]c(N(C)C)n1 + [H] | 466
methylthio: CSc1cccc(N(C)C)n1 | CSc1cc[c]c(N(C)C)n1 + [H] | 470
dimethylamino: CN(C)c1cccc(N(C)C)n1 | CN(C)c1[c]ccc(N(C)C)n1 + [H] | 472
mercapto: CN(C)c1cccc(S)n1 | CN(C)c1[c]ccc(S)n1 + [H] | 470
ethyl: CCc1cccc(N(C)C)n1 | CCc1cc[c]c(N(C)C)n1 + [H] | 466
acetamido: CC(=O)Nc1cccc(N(C)C)n1 | CC(=O)Nc1cc[c]c(N(C)C)n1 + [H] | 470
nitro: CN(C)c1cccc([N+](=O)[O-])n1 | CN(C)c1[c]ccc([N+](=O)[O-])n1 + [H] | 470
cyclopropyl: CN(C)c1cccc(C2CC2)n1 | CN(C)c1[c]ccc(C2CC2)n1 + [H] | 467
ethynyl: C#Cc1cccc(N(C)C)n1 | C#Cc1cc[c]c(N(C)C)n1 + [H] | 466
carbamoyl: CN(C)c1cccc(C(N)=O)n1 | CN(C)c1[c]ccc(C(N)=O)n1 + [H] | 467
isopropyl: CC(C)c1cccc(N(C)C)n1 | CC(C)c1cc[c]c(N(C)C)n1 + [H] | 466
fluoro: CN(C)c1cccc(F)n1 | CN(C)c1[c]ccc(F)n1 + [H] | 473
tert-butyl: CN(C)c1cccc(C(C)(C)C)n1 | CN(C)c1[c]ccc(C(C)(C)C)n1 + [H] | 463
acetoxy: CC(=O)Oc1cccc(N(C)C)n1 | CC(=O)Oc1cc[c]c(N(C)C)n1 + [H] | 470
methoxycarbonyl: COC(=O)c1cccc(N(C)C)n1 | COC(=O)c1cc[c]c(N(C)C)n1 + [H] | 466
formyl: CN(C)c1cccc(C=O)n1 | CN(C)c1[c]ccc(C=O)n1 + [H] | 466
bromo: CN(C)c1cccc(Br)n1 | CN(C)c1[c]ccc(Br)n1 + [H] | 470
amino: CN(C)c1cccc(N)n1 | CN(C)c1[c]ccc(N)n1 + [H] | 472